Proton affinities, computed (gas phase, 298.15 K, ±2 kJ/mol)

NN1CC(C=O)CC1=O

ion formed: atom | proton affinity (kJ/mol)
- NN1CC(C=O)CC1=[OH+]: O | 897
- [NH3+]N1CC(C=O)CC1=O: N | 874

CCCC(=O)Cl

- CCCC(=[OH+])Cl: O | 750

CCC1C(=O)OCC1c1ccc([N+](=O)[O-])cc1

- CCC1C(=[OH+])OCC1c1ccc([N+](=O)[O-])cc1: O | 833

C=CC1CCCC(C=C)N1

- C=CC1CCCC(C=C)[NH2+]1: N | 964